Electron affinities of radicals (calculated, gas phase, 298.15 K, machine-learned potential, ±0.5 kcal/mol):

radical	anion	electron affinity (kcal/mol)
[CH2]C(=O)Oc1cc(C(N)=O)no1	[CH2-]C(=O)Oc1cc(C(N)=O)no1	63.9
CC(=O)Oc1cc(C([NH])=O)no1	CC(=O)Oc1cc(C([NH-])=O)no1	75.9
[CH2]C(=O)Oc1cc(C)on1	[CH2-]C(=O)Oc1cc(C)on1	54.6
[CH2]C(=O)Oc1cc(CN)no1	[CH2-]C(=O)Oc1cc(CN)no1	61.5
CC(=O)Oc1cc(C[NH])no1	CC(=O)Oc1cc(C[NH-])no1	31.3